Conformers (computed, gas phase, atoms numbered as in the SMILES, hydrogens last, ±0.1 kcal/mol)

CC[C@]1(/C=N/O)CC[C@@H](C(=O)O)[C@@H]1NC=O:

conformer: shape, ΔE (kcal/mol)
1: C1-C2-C3-C4 -66°; C2-C3-C4-N5 121°; C4-N5-O6-H23 -172°; C8-C9-C10-O11 -2°; C9-C10-O12-H29 1°; hydrogen bond O12-H···O16 1.79 Å, 0.00
2: C1-C2-C3-C4 72°; C2-C3-C4-N5 19°; C4-N5-O6-H23 178°; C8-C9-C10-O11 76°; C9-C10-O12-H29 179°, 2.74
3: C1-C2-C3-C4 65°; C2-C3-C4-N5 -121°; C4-N5-O6-H23 179°; C8-C9-C10-O11 82°; C9-C10-O12-H29 177°, 2.91
4: C1-C2-C3-C4 65°; C2-C3-C4-N5 -127°; C4-N5-O6-H23 178°; C8-C9-C10-O11 -31°; C9-C10-O12-H29 178°, 3.58
5: C1-C2-C3-C4 63°; C2-C3-C4-N5 -122°; C4-N5-O6-H23 179°; C8-C9-C10-O11 -7°; C9-C10-O12-H29 179°, 4.43

O=C(O)CCC(=O)/C=C(/O)S:

1: O1-C2-O3-H12 0°; O1-C2-C4-C5 -16°; C2-C4-C5-C6 -68°; C4-C5-C6-O7 -10°; C5-C6-C8-C9 178°, 0.00
2: O1-C2-O3-H12 0°; O1-C2-C4-C5 -1°; C2-C4-C5-C6 180°; C4-C5-C6-O7 0°; C5-C6-C8-C9 180°, 0.72
3: O1-C2-O3-H12 0°; O1-C2-C4-C5 76°; C2-C4-C5-C6 -179°; C4-C5-C6-O7 3°; C5-C6-C8-C9 180°, 1.95

CC[C@H]1CC[C@H]2C[C@H](C(=O)OC)SC[C@@H]12:

1: C1-C2-C3-C4 178°; C7-C8-C9-O10 -16°; C8-C9-O11-C12 179°; C5 on C6 axial; C9 on C8 equatorial; C3 on C15 equatorial, 0.00
2: C1-C2-C3-C4 65°; C7-C8-C9-O10 -16°; C8-C9-O11-C12 179°; C5 on C6 axial; C9 on C8 equatorial; C3 on C15 equatorial, 0.22
3: C1-C2-C3-C4 177°; C7-C8-C9-O10 98°; C8-C9-O11-C12 178°; C5 on C6 axial; C9 on C8 equatorial; C3 on C15 equatorial, 0.30
4: C1-C2-C3-C4 177°; C7-C8-C9-O10 -73°; C8-C9-O11-C12 -177°; C5 on C6 axial; C9 on C8 equatorial; C3 on C15 equatorial, 0.36
5: C1-C2-C3-C4 66°; C7-C8-C9-O10 -40°; C8-C9-O11-C12 175°; C5 on C6 equatorial; C9 on C8 axial; C3 on C15 axial, 1.55

CC[C@H]1CC[C@H]2C[C@@H](C(=O)OC)SC[C@@H]12:

1: C1-C2-C3-C4 178°; C7-C8-C9-O10 113°; C8-C9-O11-C12 178°; C5 on C6 axial; C9 on C8 axial; C3 on C15 equatorial, 0.00
2: C1-C2-C3-C4 178°; C7-C8-C9-O10 -59°; C8-C9-O11-C12 -179°; C5 on C6 axial; C9 on C8 axial; C3 on C15 equatorial, 0.60
3: C1-C2-C3-C4 174°; C7-C8-C9-O10 19°; C8-C9-O11-C12 -175°, 0.73
4: C1-C2-C3-C4 65°; C7-C8-C9-O10 47°; C8-C9-O11-C12 -175°, 0.95
5: C1-C2-C3-C4 63°; C7-C8-C9-O10 31°; C8-C9-O11-C12 -174°, 1.00

CC[C@H]1CC[C@@H]2C[C@H](C(=O)OC)SC[C@@H]12:

1: C1-C2-C3-C4 65°; C7-C8-C9-O10 -21°; C8-C9-O11-C12 178°; C5 on C6 equatorial; C9 on C8 equatorial; C3 on C15 equatorial, 0.00
2: C1-C2-C3-C4 65°; C7-C8-C9-O10 -66°; C8-C9-O11-C12 -178°; C5 on C6 equatorial; C9 on C8 equatorial; C3 on C15 equatorial, 0.52
3: C1-C2-C3-C4 65°; C7-C8-C9-O10 120°; C8-C9-O11-C12 -180°; C5 on C6 equatorial; C9 on C8 equatorial; C3 on C15 equatorial, 0.53
4: C1-C2-C3-C4 160°; C7-C8-C9-O10 -16°; C8-C9-O11-C12 178°; C5 on C6 equatorial; C9 on C8 equatorial; C3 on C15 equatorial, 1.50
5: C1-C2-C3-C4 -58°; C7-C8-C9-O10 -26°; C8-C9-O11-C12 178°; C5 on C6 equatorial; C9 on C8 equatorial; C3 on C15 equatorial, 1.80

C#C[C@H]1O[C@H]1OC(F)(F)F:

1: O4-C5-O6-C7 -95°; C5-O6-C7-F8 57°, 0.00
2: O4-C5-O6-C7 174°; C5-O6-C7-F8 -177°, 0.76